# Conformers, computed (isolated molecules, atoms numbered as in the SMILES, hydrogens last, ±0.1 kcal/mol)

## O=C(O)[C@@H]1C(=O)NC(=O)[C@H]1c1cccs1

conformer: shape | relative energy (kcal/mol)
- 1: O1-C2-O3-H16 -170°; O1-C2-C4-C5 140°; C8-C10-C11-C12 -132°; hydrogen bond O3-H···O6 1.89 Å | 0.00
- 2: O1-C2-O3-H16 -3°; O1-C2-C4-C5 89°; C8-C10-C11-C12 -109° | 0.71
- 3: O1-C2-O3-H16 2°; O1-C2-C4-C5 -116°; C8-C10-C11-C12 -108° | 2.05
- 4: O1-C2-O3-H16 177°; O1-C2-C4-C5 34°; C8-C10-C11-C12 11° | 7.02

## C#C/C=C\[C@@H]1C[C@H]1F

conformer: shape; relative energy (kcal/mol)
- 1: C3-C4-C5-C6 36°; 0.00
- 2: C3-C4-C5-C6 -74°; 0.94

## CO/C(CO)=N/CCN

conformer: shape | relative energy (kcal/mol)
- 1: C1-O2-C3-C4 -178°; O2-C3-C4-O5 102°; C3-C4-O5-H15 45°; C3-N6-C7-C8 108°; N6-C7-C8-N9 -60°; hydrogen bond O5-H···N9 1.92 Å | 0.00
- 2: C1-O2-C3-C4 175°; O2-C3-C4-O5 161°; C3-C4-O5-H15 -44°; C3-N6-C7-C8 99°; N6-C7-C8-N9 -58°; hydrogen bond O5-H···N9 1.89 Å | 0.70
- 3: C1-O2-C3-C4 -176°; O2-C3-C4-O5 95°; C3-C4-O5-H15 49°; C3-N6-C7-C8 104°; N6-C7-C8-N9 -78°; hydrogen bond O5-H···N9 1.90 Å | 1.27
- 4: C1-O2-C3-C4 179°; O2-C3-C4-O5 16°; C3-C4-O5-H15 -22°; C3-N6-C7-C8 -178°; N6-C7-C8-N9 -63° | 3.77
- 5: C1-O2-C3-C4 -179°; O2-C3-C4-O5 -14°; C3-C4-O5-H15 19°; C3-N6-C7-C8 172°; N6-C7-C8-N9 179° | 5.03

## CO/C(CO)=N\CCN

- 1: C1-O2-C3-C4 0°; O2-C3-C4-O5 -179°; C3-C4-O5-H15 1°; C3-N6-C7-C8 -176°; N6-C7-C8-N9 65°; hydrogen bond O5-H···N6 1.97 Å | 0.00
- 2: C1-O2-C3-C4 1°; O2-C3-C4-O5 180°; C3-C4-O5-H15 -2°; C3-N6-C7-C8 174°; N6-C7-C8-N9 -61°; hydrogen bond O5-H···N6 1.97 Å | 0.18
- 3: C1-O2-C3-C4 4°; O2-C3-C4-O5 -180°; C3-C4-O5-H15 -2°; C3-N6-C7-C8 125°; N6-C7-C8-N9 -62°; hydrogen bond O5-H···N6 1.96 Å | 0.54
- 4: C1-O2-C3-C4 0°; O2-C3-C4-O5 -180°; C3-C4-O5-H15 -1°; C3-N6-C7-C8 -178°; N6-C7-C8-N9 -180°; hydrogen bond O5-H···N6 1.96 Å | 1.16

## O=CN(CC(=O)O)C(=O)O

- 1: O1-C2-N3-C4 5°; C2-N3-C4-C5 85°; N3-C4-C5-O6 0°; C4-C5-O7-H14 180°; C2-N3-C8-O9 -173° | 0.00
- 2: O1-C2-N3-C4 5°; C2-N3-C4-C5 94°; N3-C4-C5-O6 -3°; C4-C5-O7-H14 179°; C2-N3-C8-O9 6° | 0.33
- 3: O1-C2-N3-C4 176°; C2-N3-C4-C5 -90°; N3-C4-C5-O6 15°; C4-C5-O7-H14 -178°; C2-N3-C8-O9 173°; hydrogen bond O10-H···O1 1.68 Å | 0.71
- 4: O1-C2-N3-C4 2°; C2-N3-C4-C5 87°; N3-C4-C5-O6 -179°; C4-C5-O7-H14 180°; C2-N3-C8-O9 -174° | 1.38
- 5: O1-C2-N3-C4 177°; C2-N3-C4-C5 100°; N3-C4-C5-O6 -114°; C4-C5-O7-H14 -1°; C2-N3-C8-O9 -176°; hydrogen bond O7-H···O9 1.82 Å; hydrogen bond O10-H···O1 1.66 Å | 2.54

## CC(=O)Oc1coc(-c2ccccc2)n1

- 1: C1-C2-O4-C5 -180°; C2-O4-C5-C6 0°; O7-C8-C9-C10 180° | 0.00
- 2: C1-C2-O4-C5 174°; C2-O4-C5-C6 104°; O7-C8-C9-C10 -179° | 2.24
- 3: C1-C2-O4-C5 8°; C2-O4-C5-C6 -121°; O7-C8-C9-C10 1° | 4.94